# Bond dissociation enthalpies, computed (isolated molecules, 298.15 K, ±0.5 kcal/mol)

## CC1CC(C(N)=O)Cc2ncnnc21

bond	radicals formed	bond dissociation enthalpy (kcal/mol)
N-H	CC1CC(C([NH])=O)Cc2ncnnc21 + hydrogen atom, [H]	112.2
C-H	CC1CC(C(N)=O)Cc2n[c]nnc21 + hydrogen atom, [H]	110.1
C-H	[CH2]C1CC(C(N)=O)Cc2ncnnc21 + hydrogen atom, [H]	101.8
C-H	CC1[CH]C(C(N)=O)Cc2ncnnc21 + hydrogen atom, [H]	99.5
C-N	CC1CC([C]=O)Cc2ncnnc21 + amino radical, [NH2]	99.3
C-H	CC1C[C](C(N)=O)Cc2ncnnc21 + hydrogen atom, [H]	92.2
C-H	CC1CC(C(N)=O)[CH]c2ncnnc21 + hydrogen atom, [H]	87.2
C-C	CC1C[CH]Cc2ncnnc21 + N[C]=O	85.5
C-H	C[C]1CC(C(N)=O)Cc2ncnnc21 + hydrogen atom, [H]	84.1
C-C	methyl radical, [CH3] + NC(=O)C1C[CH]c2nncnc2C1	77.0

## CC1CC(C)C(C)O1

bond	radicals formed	bond dissociation enthalpy (kcal/mol)
C-H	[CH2]C1CC(C)C(C)O1 + hydrogen atom, [H]	102.5
C-H	[CH2]C1OC(C)CC1C + hydrogen atom, [H]	102.3
C-H	[CH2]C1CC(C)OC1C + hydrogen atom, [H]	101.2
C-H	CC1[CH]C(C)C(C)O1 + hydrogen atom, [H]	98.3
C-H	C[C]1CC(C)OC1C + hydrogen atom, [H]	96.4
C-H	C[C]1OC(C)CC1C + hydrogen atom, [H]	92.5
C-H	C[C]1CC(C)C(C)O1 + hydrogen atom, [H]	92.4
C-C	CC1[CH]CC(C)O1 + methyl radical, [CH3]	88.0
C-C	CC1[CH]OC(C)C1 + methyl radical, [CH3]	86.0
C-C	methyl radical, [CH3] + CC1C[CH]OC1C	85.8

## CC1CC(C)SCO1

bond	radicals formed	bond dissociation enthalpy (kcal/mol)
C-H	[CH2]C1CC(C)SCO1 + hydrogen atom, [H]	102.9
C-H	[CH2]C1CC(C)OCS1 + hydrogen atom, [H]	101.7
C-H	CC1[CH]C(C)SCO1 + hydrogen atom, [H]	99.6
C-H	C[C]1CC(C)SCO1 + hydrogen atom, [H]	95.5
C-H	C[C]1CC(C)OCS1 + hydrogen atom, [H]	92.8
C-H	CC1CC(C)S[CH]O1 + hydrogen atom, [H]	92.4
C-C	methyl radical, [CH3] + CC1C[CH]OCS1	89.3
C-C	CC1C[CH]SCO1 + methyl radical, [CH3]	84.3

## CC1CC(C=NO)C1

bond	radicals formed	bond dissociation enthalpy (kcal/mol)
C-H	CC1CC([C]=NO)C1 + hydrogen atom, [H]	103.7
C-H	CC1[CH]C(C=NO)C1 + hydrogen atom, [H]	101.2
C-H	[CH2]C1CC(C=NO)C1 + hydrogen atom, [H]	100.6
C-H	C[C]1CC(C=NO)C1 + hydrogen atom, [H]	98.5
C-C	CC1C[CH]C1 + [CH]=NO	98.4
C-C	methyl radical, [CH3] + ON=CC1C[CH]C1	91.4
C-H	CC1C[C](C=NO)C1 + hydrogen atom, [H]	85.4
O-H	CC1CC(C=N[O])C1 + hydrogen atom, [H]	83.9
N-O	CC1CC(C=[N])C1 + hydroxyl radical, [OH]	61.7

## CC1CC(C=O)C1

bond	radicals formed	bond dissociation enthalpy (kcal/mol)
C-H	[CH2]C1CC(C=O)C1 + hydrogen atom, [H]	100.8
C-H	CC1[CH]C(C=O)C1 + hydrogen atom, [H]	100.4
C-H	C[C]1CC(C=O)C1 + hydrogen atom, [H]	98.1
C-C	methyl radical, [CH3] + O=CC1C[CH]C1	90.7
C-H	CC1C[C](C=O)C1 + hydrogen atom, [H]	89.8
C-H	CC1CC([C]=O)C1 + hydrogen atom, [H]	88.8
C-C	CC1C[CH]C1 + formyl radical, [CH]=O	84.5

## CC1CC(CC(=O)O)NCC1N

bond	radicals formed	bond dissociation enthalpy (kcal/mol)
O-H	CC1CC(CC([O])=O)NCC1N + hydrogen atom, [H]	110.3
C-O	CC1CC(C[C]=O)NCC1N + hydroxyl radical, [OH]	110.3
C-H	[CH2]C1CC(CC(=O)O)NCC1N + hydrogen atom, [H]	103.4
C-H	CC1[CH]C(CC(=O)O)NCC1N + hydrogen atom, [H]	101.1
N-H	CC1CC(CC(=O)O)NCC1[NH] + hydrogen atom, [H]	100.7
C-H	C[C]1CC(CC(=O)O)NCC1N + hydrogen atom, [H]	98.4
C-H	CC1CC([CH]C(=O)O)NCC1N + hydrogen atom, [H]	96.4
N-H	CC1CC(CC(=O)O)[N]CC1N + hydrogen atom, [H]	96.0
C-C	[CH2]C1CC(C)C(N)CN1 + O=[C]O	94.9
C-H	CC1CC(CC(=O)O)NC[C]1N + hydrogen atom, [H]	93.4
C-H	CC1C[C](CC(=O)O)NCC1N + hydrogen atom, [H]	92.9
C-H	CC1CC(CC(=O)O)N[CH]C1N + hydrogen atom, [H]	92.2
C-C	methyl radical, [CH3] + NC1[CH]CC(CC(=O)O)NC1	90.7
C-N	CC1[CH]CNC(CC(=O)O)C1 + amino radical, [NH2]	88.6
C-C	CC1C[CH]NCC1N + [CH2]C(=O)O	81.6